## Geometry of CON1CC[C@H](NC(C)=O)C1, C7H14N2O2, calculated (isolated molecules, Å, at the energy minimum)

25
C7H14N2O2
C 1.922 -1.096 1.407
H 3.608 -1.866 0.374
C 2.678 -2.248 0.792
H -1.936 0.683 -3.029
C 0.025 0.436 1.144
O 2.306 -0.544 2.426
H 2.933 -2.955 1.577
H 1.179 1.480 -0.366
H 0.238 0.592 2.197
H -2.843 -0.657 -2.292
H 0.633 2.535 0.930
H -1.546 2.747 0.017
H 0.582 -1.131 -0.147
H -1.322 -0.981 -3.171
C 0.348 1.694 0.301
H -2.064 0.819 1.575
N -1.749 0.751 -0.456
C -0.946 1.984 -0.480
H -1.783 -0.818 0.948
C -1.847 -0.282 -2.525
N 0.794 -0.725 0.748
O -1.067 -0.172 -1.350
C -1.473 0.221 0.881
H -0.788 2.290 -1.510
H 2.118 -2.756 0.009

Rotational constants (GHz): 1.961, 0.675, 0.573